Calculated effects of one substituent (isolated molecules, 298.15 K, machine-learned potential, ±0.5 kcal/mol)

**Bond dissociation enthalpy**

substituent: molecule; product; bond dissociation enthalpy (kcal/mol)
- silyl: CC(=O)OCC(=O)CC(O)[SiH3]; CC(=O)OC[C]=O + [CH2]C(O)[SiH3]; 85.2
- propargyl: C#CCC(O)CC(=O)COC(C)=O; C#CCC([CH2])O + CC(=O)OC[C]=O; 87.7
- hydroxymethyl: CC(=O)OCC(=O)CC(O)CO; CC(=O)OC[C]=O + [CH2]C(O)CO; 87.5
- H: CC(=O)OCC(=O)CCO; CC(=O)OC[C]=O + [CH2]CO; 88.3
- cyclobutyl: CC(=O)OCC(=O)CC(O)C1CCC1; CC(=O)OC[C]=O + [CH2]C(O)C1CCC1; 87.9
- fluoro: CC(=O)OCC(=O)CC(O)F; CC(=O)OC[C]=O + [CH2]C(O)F; 87.7

**Deprotonation enthalpy**

substituent: molecule; product; deprotonation enthalpy (kcal/mol)
- hydroxymethyl: CC(C)(C)CC(O)CCO; CC(C)(C)CC([O-])CCO; 355.3
- cyano: CC(C)(C)CC(O)CC#N; CC(C)(C)CC([O-])CC#N; 356.7
- methylsulfonyl: CC(C)(C)CC(O)CS(C)(=O)=O; CC(C)(C)CC([O-])CS(C)(=O)=O; 352.9
- H: CC(O)CC(C)(C)C; CC([O-])CC(C)(C)C; 370.9
- ethyl: CCCC(O)CC(C)(C)C; CCCC([O-])CC(C)(C)C; 368.7
- benzyl: CC(C)(C)CC(O)CCc1ccccc1; CC(C)(C)CC([O-])CCc1ccccc1; 363.9
- acetamido: CC(=O)NCC(O)CC(C)(C)C; CC(=O)NCC([O-])CC(C)(C)C; 356.0
- methyl: CCC(O)CC(C)(C)C; CCC([O-])CC(C)(C)C; 369.2
- acetyl: CC(=O)CC(O)CC(C)(C)C; CC(=O)CC([O-])CC(C)(C)C; 362.4
- isopropyl: CC(C)CC(O)CC(C)(C)C; CC(C)CC([O-])CC(C)(C)C; 367.7
- acetoxy: CC(=O)OCC(O)CC(C)(C)C; CC(=O)OCC([O-])CC(C)(C)C; 364.5
- methylthio: CSCC(O)CC(C)(C)C; CSCC([O-])CC(C)(C)C; 367.1
- trifluoromethyl: CC(C)(C)CC(O)CC(F)(F)F; CC(C)(C)CC([O-])CC(F)(F)F; 362.0
- aminomethyl: CC(C)(C)CC(O)CCN; CC(C)(C)CC([O-])CCN; 368.1
- methoxy: COCC(O)CC(C)(C)C; COCC([O-])CC(C)(C)C; 369.1
- bromo: CC(C)(C)CC(O)CBr; CC(C)(C)CC([O-])CBr; 359.5
- formyl: CC(C)(C)CC(O)CC=O; CC(C)(C)CC([O-])CC=O; 362.1
- hydroxy: CC(C)(C)CC(O)CO; CC(C)(C)CC([O-])CO; 359.0
- cyclopropyl: CC(C)(C)CC(O)CC1CC1; CC(C)(C)CC([O-])CC1CC1; 369.3
- dimethylamino: CN(C)CC(O)CC(C)(C)C; CN(C)CC([O-])CC(C)(C)C; 370.6

**Hydrolysis of the C(=O)-O bond with O**

substituent: molecule; product; reaction enthalpy (kcal/mol)
- cyclopropyl: O=C(CO)OCC1CC1; O=C(O)CO + OCC1CC1; 4.6
- acetyl: CC(=O)COC(=O)CO; CC(=O)CO + O=C(O)CO; 0.8
- methylthio: CSCOC(=O)CO; CSCO + O=C(O)CO; 2.0
- hydroxy: O=C(CO)OCO; O=C(O)CO + OCO; 3.3
- tert-butyl: CC(C)(C)COC(=O)CO; CC(C)(C)CO + O=C(O)CO; 5.3
- hydroxymethyl: O=C(CO)OCCO; O=C(O)CO + OCCO; 3.7
- nitro: O=C(CO)OC[N+](=O)[O-]; O=C(O)CO + O=[N+]([O-])CO; -0.9
- formyl: O=CCOC(=O)CO; O=C(O)CO + O=CCO; 0.6
- chloro: O=C(CO)OCCl; O=C(O)CO + OCCl; 0.3
- isopropyl: CC(C)COC(=O)CO; CC(C)CO + O=C(O)CO; 5.2
- difluoromethyl: O=C(CO)OCC(F)F; O=C(O)CO + OCC(F)F; 1.6
- ethyl: CCCOC(=O)CO; CCCO + O=C(O)CO; 5.3
- methyl: CCOC(=O)CO; CCO + O=C(O)CO; 5.1
- methoxy: COCOC(=O)CO; COCO + O=C(O)CO; 1.2
- aminomethyl: NCCOC(=O)CO; NCCO + O=C(O)CO; 3.0
- dimethylamino: CN(C)COC(=O)CO; CN(C)CO + O=C(O)CO; 4.7
- mercapto: O=C(CO)OCS; O=C(O)CO + OCS; 3.0
- ethynyl: C#CCOC(=O)CO; C#CCO + O=C(O)CO; 2.9
- cyclobutyl: O=C(CO)OCC1CCC1; O=C(O)CO + OCC1CCC1; 5.0
- trifluoromethyl: O=C(CO)OCC(F)(F)F; O=C(O)CO + OCC(F)(F)F; 1.2